Enthalpies of isomers, calculated (gas phase, 298.15 K, ±0.3 kcal/mol)

**C15H25F2N5O**

isomer: relative enthalpy (kcal/mol)
N#C[C@H]1[C@H](CCO)CCCN[C@@H]2[C@@H]1[C@H]1CNCN[C@@H]1N2C(F)F: 9.6
N#C[C@H]1[C@H](CCO)CCCN[C@H]2[C@H]1[C@@H]1CNCN[C@H]1N2C(F)F: 7.0
N#C[C@H]1[C@H](CCO)CCCN[C@@H]2[C@@H]1[C@H]1CNCN[C@H]1N2C(F)F: 6.4
N#C[C@H]1[C@H](CCO)CCCN[C@@H]2[C@@H]1[C@@H]1CNCN[C@@H]1N2C(F)F: 0.0

**C4H4ClNS**

C=C[C@H](Cl)SC#N: 28.0
Nc1ccc(Cl)s1: 9.1
Sc1ccc(Cl)[nH]1: 6.7
ClCc1cncs1: 4.1
Nc1cscc1Cl: 3.6
Cc1scnc1Cl: 1.8
Cc1csc(Cl)n1: 1.3
Cc1nc(Cl)cs1: 0.0

**C5H12N2Si**

CN(C)/C=C/C=N/[SiH3]: 5.4
CN(C)C[SiH2]CC#N: 0.0